## Calculated geometry (isolated molecules, Å, at the energy minimum)

31
C10H13FN4O2S
H 2.7718 -0.4503 4.4662
O -0.2264 -0.9760 -0.8798
H 1.1300 1.4113 4.3961
H -0.3862 0.0707 -5.4867
H -2.1344 2.2436 -1.5742
C 1.4820 0.9390 3.4802
C -2.7246 0.1757 -1.7712
N -1.0976 -0.1401 -4.8122
N -0.7895 1.1726 -0.4777
C -1.3628 0.3710 -3.6109
N -2.0093 -1.1478 -5.0686
H -2.6714 -0.5708 -0.9848
S 0.0750 0.9899 2.3453
C 1.9621 -0.4815 3.7342
F -3.9569 0.8105 -1.6515
H 3.3093 -0.6102 2.0665
C -0.0929 0.0254 -0.2086
C -1.6247 1.2850 -1.6144
H 2.2855 1.5542 3.0705
C 2.4507 -1.1632 2.4607
H 2.8086 -2.1650 2.6990
C -2.4330 -0.3060 -3.1341
N -2.8019 -1.2444 -4.0450
O -0.7953 1.3046 -2.8414
H 1.1464 -1.0590 4.1736
H 1.7132 0.7292 0.6334
H 0.5362 -1.8562 1.7282
H 1.7791 -1.7579 0.4949
C 1.3803 -1.2595 1.3785
C 0.8708 0.1111 0.9650
H -0.5940 1.9943 0.0690

Structure: O=C(N[C@H]1Oc2[nH]nnc2[C@@H]1F)[C@@H]1CCCCS1

45
C13H24N5O2P
H 0.9376 -1.7270 3.1045
C -2.6010 -1.9880 -1.9484
H -3.5829 0.0408 -0.1959
C -2.0349 0.6180 1.2783
H -2.3140 -1.7653 -2.9728
C 0.4156 1.1048 1.9356
H -2.5052 -0.1076 1.9390
H 1.1546 2.7651 4.3895
H 1.2164 1.2589 -5.8366
C 1.9911 0.1326 0.4001
H -2.6328 -3.0683 -1.8253
C -2.6618 0.6198 -0.1420
H 1.8282 1.4999 5.4140
H -1.7815 -1.7466 -0.1081
P 0.3681 0.5701 3.7175
N -0.0899 -0.7439 -3.7794
C 0.9643 0.6302 -5.0031
H -0.3633 -0.7603 1.2253
H -2.1545 1.5920 1.7530
H 3.0505 0.2219 0.1636
C 1.4621 -0.7679 -1.8441
C 1.1475 0.3590 -0.8574
H 1.8179 -0.8726 0.7937
C -1.5753 0.0398 -1.0630
C -0.3132 0.6297 -0.4141
H -0.0034 -1.9179 -1.3791
H -0.4501 1.7140 -0.4974
C -0.5419 0.3083 1.0667
H 1.6345 -1.2602 4.6500
H -2.9024 1.6369 -0.4501
O 1.7398 1.1238 1.3820
N 1.7308 0.5057 -3.9267
C 1.5888 1.7659 4.3852
C 1.4409 -0.9181 3.6339
H 2.3903 -0.6970 3.1463
H -3.6000 -1.5844 -1.7599
O 0.9794 -2.0072 -1.5281
N 1.0303 -0.3578 -3.2105
N -1.5850 -1.4329 -1.0522
H 2.5469 -0.8327 -1.9381
H 1.5239 1.2678 -1.3315
N -0.1502 -0.1200 -4.9383
H 0.0801 2.1491 1.9346
H 2.5005 1.7713 3.7885
H -1.6968 0.3502 -2.0991

Structure: CN[C@H]1CC[C@H]2[C@H]1[C@H]([C@@H](O)n1ncnn1)CO[C@@H]2P(C)C

21
C9H8BrN3
C 3.0040 1.6186 -1.6004
N 3.2616 1.7021 -0.2804
N -3.4444 -1.7036 1.3307
N 2.2760 1.1705 0.4650
H -3.8471 -2.3642 0.6873
H -1.5507 -0.6776 2.8798
H 1.2868 0.7860 -2.6710
H 4.0686 2.1024 0.1606
C 0.1357 0.0942 0.0323
H -2.6371 -1.4489 -1.1877
C -0.1648 -0.0056 1.3931
C 1.7884 1.0014 -1.7462
H -0.5676 -0.3799 -1.9429
H 0.5300 0.4003 2.1140
C -2.2398 -1.1449 0.9003
H -3.4178 -2.0736 2.2659
C -1.3324 -0.6142 1.8215
C 1.3720 0.7402 -0.4167
C -0.7731 -0.4360 -0.8825
C -1.9447 -1.0469 -0.4594
Br 4.1964 2.2798 -2.8636

Structure: Nc1ccc(-c2cc(Br)[nH]n2)cc1

25
C7H16N2
H -2.8820 0.4061 -0.6000
C -2.4628 0.7220 1.4987
H 2.5205 -1.3536 0.7071
H 2.7422 -2.2717 -1.4130
C -1.5982 -0.5243 1.6937
C 1.4646 0.8051 -1.5940
C -0.1593 -0.2540 1.3935
N 2.2402 -0.2839 -1.0287
H 1.5503 1.6843 -0.9549
H -3.4761 0.5050 1.8384
H 1.1068 -1.8408 -1.9449
H -1.6769 -0.8587 2.7314
N 0.5040 -0.9175 0.5414
C 1.9012 -0.5297 0.3504
H 0.4004 0.5576 -1.7034
C 2.1369 -1.4789 -1.8498
H 1.8616 1.0554 -2.5766
H -1.4963 1.4458 -0.3044
H 0.3053 0.5742 1.9509
H 2.5241 -1.2595 -2.8441
H -2.0880 1.5246 2.1388
H 2.1416 0.3703 0.9308
H -3.1272 2.0691 -0.0645
H -1.9383 -1.3375 1.0526
C -2.4946 1.1905 0.0506

Structure: CCC/C=N/CN(C)C

19
C7H8N2O2
C 0.6212 1.9359 0.1152
C -0.5911 -1.9808 -1.0114
O 1.3795 -2.4808 1.9030
C 0.0082 2.3155 1.4605
H -1.0785 2.3569 1.3924
H -1.6765 -1.0822 -2.6292
H 0.3663 3.2905 1.7849
N 0.6069 -0.4570 0.4180
C 0.1790 0.5717 -0.3247
H 0.2758 1.5789 2.2151
H -0.9827 1.2263 -2.0074
O 0.4256 -3.9037 0.5731
H 0.3509 2.6666 -0.6468
C -1.0376 -0.9112 -1.7751
C -0.6507 0.3762 -1.4293
H 1.7082 1.9299 0.1976
C 0.2207 -1.6597 0.0628
H -0.8480 -3.0046 -1.2231
N 0.7227 -2.7683 0.9243

Structure: CCc1cccc([N+](=O)[O-])n1

23
C7H13NO2
H -1.7407 2.6449 -1.3453
C 1.3739 -0.8534 -0.0911
O -2.4494 -0.3818 -1.5295
C 0.0720 -0.8886 -0.8697
C -2.3492 1.9138 -0.8175
N 0.2920 -1.2501 -2.2260
H -0.6265 -1.5943 -0.4262
H 0.9097 -0.5988 -2.6897
H 2.0457 -0.1397 -0.5753
H 2.3881 1.2640 1.5280
H -0.5820 -1.3047 -2.7285
C -1.8146 0.5348 -1.0665
H -3.3788 1.9691 -1.1517
C 1.3718 0.9345 1.7530
H 0.7348 -1.2064 3.2997
C 0.8876 -1.4472 2.2568
O -0.5252 0.4403 -0.7065
C 1.1943 -0.5025 1.3653
H 0.7816 -2.4836 1.9644
H 1.1907 1.0814 2.8157
H -2.2885 2.1392 0.2455
H 1.8180 -1.8426 -0.1897
H 0.6949 1.5715 1.1848

Structure: C=C(C)C[C@H](N)OC(C)=O